## Reaction enthalpies from bond strengths, computed (gas phase, 298.15 K, bond dissociation enthalpies in kcal/mol, ±0.5 kcal/mol)

Cc1n[nH]nc1C#N + chlorine (ClCl) -> N#Cc1n[nH]nc1Cl + chloromethane (CCl): ΔH -11.4 kcal/mol
  broken: C-C in Cc1n[nH]nc1C#N 115.0, Cl-Cl in chlorine (ClCl) 57.8
  formed: C-Cl in N#Cc1n[nH]nc1Cl 100.6, C-Cl in chloromethane (CCl) 83.6